Calculated bond strengths (gas phase, 298.15 K, ±0.02 eV):

**CN(C)C1CCN(S)C1**

bond  radicals formed            bond dissociation enthalpy (eV)
N-S   CN(C)C1CC[N]C1 + [SH]      2.596
S-H   CN(C)C1CCN([S])C1 + [H]    2.977
C-N   C[N]C + SN1C[CH]CC1        3.371
C-N   [CH3] + C[N]C1CCN(S)C1     3.398
C-H   CN(C)[C]1CCN(S)C1 + [H]    3.946
C-H   CN(C)C1C[CH]N(S)C1 + [H]   3.983
C-H   CN(C)C1[CH]N(S)CC1 + [H]   4.022
C-H   [CH2]N(C)C1CCN(S)C1 + [H]  4.045
C-H   CN(C)C1[CH]CN(S)C1 + [H]   4.297

**N#CC1CCCC(C(F)(F)F)O1**

bond  radicals formed                 bond dissociation enthalpy (eV)
C-H   N#C[C]1CCCC(C(F)(F)F)O1 + [H]   3.885
C-C   N#CC1CCC[CH]O1 + F[C](F)F       4.181
C-H   N#CC1CCC[C](C(F)(F)F)O1 + [H]   4.227
C-H   N#CC1C[CH]CC(C(F)(F)F)O1 + [H]  4.334
C-H   N#CC1CC[CH]C(C(F)(F)F)O1 + [H]  4.396
C-H   N#CC1[CH]CCC(C(F)(F)F)O1 + [H]  4.405
C-C   [C]#N + FC(F)(F)C1CCC[CH]O1     4.965
C-F   N#CC1CCCC([C](F)F)O1 + [F]      5.515

**NC(=O)C1NCCCCC1CCC1CCc2ncccc21**

bond  radicals formed                            bond dissociation enthalpy (eV)
C-C   [CH2]CC1CCCCNC1C(N)=O + [CH]1CCc2ncccc21   3.251
C-C   N[C]=O + [CH]1NCCCCC1CCC1CCc2ncccc21       3.445
C-H   NC(=O)[C]1NCCCCC1CCC1CCc2ncccc21 + [H]     3.586
C-H   NC(=O)C1NCCCCC1CC[C]1CCc2ncccc21 + [H]     3.604
C-C   NC(=O)C1[CH]CCCCN1 + [CH2]CC1CCc2ncccc21   3.649
C-C   [CH2]C1CCCCNC1C(N)=O + [CH2]C1CCc2ncccc21  3.798
C-H   NC(=O)C1NCCCCC1CCC1C[CH]c2ncccc21 + [H]    3.894
N-H   NC(=O)C1[N]CCCCC1CCC1CCc2ncccc21 + [H]     3.988
C-H   NC(=O)C1N[CH]CCCC1CCC1CCc2ncccc21 + [H]    4.015
C-H   NC(=O)C1NCCCC[C]1CCC1CCc2ncccc21 + [H]     4.038
C-H   NC(=O)C1NCCCCC1C[CH]C1CCc2ncccc21 + [H]    4.148
C-H   NC(=O)C1NCC[CH]CC1CCC1CCc2ncccc21 + [H]    4.152
C-H   NC(=O)C1NCCCCC1[CH]CC1CCc2ncccc21 + [H]    4.169
C-H   NC(=O)C1NCCC[CH]C1CCC1CCc2ncccc21 + [H]    4.184
C-H   NC(=O)C1NCCCCC1CCC1[CH]Cc2ncccc21 + [H]    4.202
C-H   NC(=O)C1NC[CH]CCC1CCC1CCc2ncccc21 + [H]    4.266
C-N   [NH2] + O=[C]C1NCCCCC1CCC1CCc2ncccc21      4.314
C-H   NC(=O)C1NCCCCC1CCC1CCc2n[c]ccc21 + [H]     4.640
C-H   NC(=O)C1NCCCCC1CCC1CCc2ncc[c]c21 + [H]     4.755
N-H   [NH]C(=O)C1NCCCCC1CCC1CCc2ncccc21 + [H]    4.864
C-H   NC(=O)C1NCCCCC1CCC1CCc2nc[c]cc21 + [H]     4.902

**CP(C)(=O)C1CCCC1**

bond  radicals formed             bond dissociation enthalpy (eV)
C-P   C[P](C)=O + [CH]1CCCC1      3.558
C-P   [CH3] + C[P](=O)C1CCCC1     3.753
C-H   CP(C)(=O)[C]1CCCC1 + [H]    4.103
C-H   CP(C)(=O)C1[CH]CCC1 + [H]   4.168
C-H   CP(C)(=O)C1C[CH]CC1 + [H]   4.251
C-H   [CH2]P(C)(=O)C1CCCC1 + [H]  4.464

**CC1OCCCO1**

bond  radicals formed      bond dissociation enthalpy (eV)
C-C   [CH3] + [CH]1OCCCO1  3.926
C-H   C[C]1OCCCO1 + [H]    4.145
C-H   CC1O[CH]CCO1 + [H]   4.173
C-H   CC1OC[CH]CO1 + [H]   4.411
C-H   [CH2]C1OCCCO1 + [H]  4.517

**N#CCCN=C=O**

bond  radicals formed        bond dissociation enthalpy (eV)
C-C   [CH2]C#N + [CH2]N=C=O  3.282
C-N   [CH2]CC#N + [N]=C=O    3.948
C-H   N#CC[CH]N=C=O + [H]    4.067
C-H   N#C[CH]CN=C=O + [H]    4.099
C-C   [C]#N + [CH2]CN=C=O    5.204